Tautomers, computed (isolated molecules, 298.15 K, ±0.02 eV):

| tautomer A | tautomer B | ΔH (A to B) (eV) | ΔG (A to B) (eV) | B at equilibrium (%) |
| --- | --- | --- | --- | --- |
| COC(=O)N1CCOC(=C(O)OC)C1 | COC(=O)C1CN(C(=O)OC)CCO1 | -1.035 | -1.027 | >99 |
| COC(O)=C1CN(C(=N)O)CCO1 | COC(=O)C1CN(C(N)=O)CCO1 | -1.709 | -1.680 | >99 |
| COC(O)=C1CN(C(N)=O)CCO1 | COC(=O)C1CN(C(N)=O)CCO1 | -1.060 | -1.022 | >99 |
| COC(=O)C1CN(C(=N)O)CCO1 | COC(=O)C1CN(C(N)=O)CCO1 | -0.697 | -0.673 | >99 |
| COC(O)=C1CN(C=O)CCO1 | COC(=O)C1CN(C=O)CCO1 | -1.188 | -1.165 | >99 |
| COC(O)=C1CN(CN)CCO1 | COC(=O)C1CN(CN)CCO1 | -1.072 | -1.050 | >99 |
| COC(O)=C1CN(CO)CCO1 | COC(=O)C1CN(CO)CCO1 | -1.104 | -1.093 | >99 |
| COC(O)=C1CN(Cc2ccccc2)CCO1 | COC(=O)C1CN(Cc2ccccc2)CCO1 | -1.191 | -1.168 | >99 |
| COC(O)=C1CN(Cl)CCO1 | COC(=O)C1CN(Cl)CCO1 | -1.181 | -1.165 | >99 |
| COC(O)=C1CN(F)CCO1 | COC(=O)C1CN(F)CCO1 | -1.053 | -1.040 | >99 |
| COC(O)=C1CN(O)CCO1 | COC(=O)C1CN(O)CCO1 | -1.024 | -1.008 | >99 |
| C=C(O)ON1CCOC(C(=O)OC)C1 | COC(=O)C1CN(OC(C)=O)CCO1 | -1.026 | -1.060 | >99 |
| COC(O)=C1CN(OC(C)=O)CCO1 | COC(=O)C1CN(OC(C)=O)CCO1 | -1.062 | -1.039 | >99 |
| C=C(O)ON1CCOC(=C(O)OC)C1 | COC(=O)C1CN(OC(C)=O)CCO1 | -2.038 | -2.049 | >99 |
| COC(O)=C1CN(SC)CCO1 | COC(=O)C1CN(SC)CCO1 | -1.096 | -1.085 | >99 |
| COC(O)=C1CN([N+](=O)[O-])CCO1 | COC(=O)C1CN([N+](=O)[O-])CCO1 | -1.022 | -1.018 | >99 |